# Calculated conformers of O[C@H](CBr)CC(F)(F)F (gas phase, atoms numbered as in the SMILES, hydrogens last, ±0.1 kcal/mol)

{"conformer": "1", "shape": "H10-O1-C2-C3 -55°; O1-C2-C3-Br4 61°; O1-C2-C5-C6 -172°; C2-C5-C6-F7 -70°", "relative_energy_kcal_per_mol": 0.00}
{"conformer": "2", "shape": "H10-O1-C2-C3 53°; O1-C2-C3-Br4 -61°; O1-C2-C5-C6 -170°; C2-C5-C6-F7 -71°", "relative_energy_kcal_per_mol": 0.08}
{"conformer": "3", "shape": "H10-O1-C2-C3 -61°; O1-C2-C3-Br4 62°; O1-C2-C5-C6 -73°; C2-C5-C6-F7 -54°", "relative_energy_kcal_per_mol": 0.83}
{"conformer": "4", "shape": "H10-O1-C2-C3 59°; O1-C2-C3-Br4 -62°; O1-C2-C5-C6 -62°; C2-C5-C6-F7 -170°", "relative_energy_kcal_per_mol": 1.00}
{"conformer": "5", "shape": "H10-O1-C2-C3 74°; O1-C2-C3-Br4 169°; O1-C2-C5-C6 70°; C2-C5-C6-F7 72°", "relative_energy_kcal_per_mol": 1.54}